## Computed conformers of O=C(O)CC1=CCC[C@@H]1CF (isolated molecules, atoms numbered as in the SMILES, hydrogens last, machine-learned potential, ±0.4 kJ/mol)

conformer: shape | ΔE (kJ/mol)
- 1: O1-C2-O3-H12 1°; O1-C2-C4-C5 -14°; C2-C4-C5-C6 108°; C8-C9-C10-F11 177° | 0.0
- 2: O1-C2-O3-H12 0°; O1-C2-C4-C5 -1°; C2-C4-C5-C6 -123°; C8-C9-C10-F11 -56° | 3.5
- 3: O1-C2-O3-H12 0°; O1-C2-C4-C5 111°; C2-C4-C5-C6 -108°; C8-C9-C10-F11 -63° | 3.7
- 4: O1-C2-O3-H12 -1°; O1-C2-C4-C5 -11°; C2-C4-C5-C6 102°; C8-C9-C10-F11 64° | 5.5
- 5: O1-C2-O3-H12 -4°; O1-C2-C4-C5 111°; C2-C4-C5-C6 110°; C8-C9-C10-F11 -61° | 6.1